## Reaction thermochemistry, calculated (isolated molecules, 298.15 K, from a machine-learned potential, ±0.04 eV)

| reaction | reaction enthalpy (eV) |
| --- | --- |
| CC(C)c1ccnc(N)c1 + O[N+](=O)[O-] → CC(C)c1ccnc(N)c1[N+](=O)[O-] + O | -1.206 |
| CC(C)c1ccnc(N)c1 + ClCl → CC(C)c1cc(N)ncc1Cl + Cl | -1.235 |
| CC(C)c1ccnc(N)c1 + ClCl → CC(CCl)c1ccnc(N)c1 + Cl | -1.238 |
| CC(C)c1ccnc(N)c1 + C → CC + CCc1ccnc(N)c1 | 0.170 |
| O=CN(CB(O)O)Cc1ccc([N+](=O)[O-])cc1 + OO → O=C(O)N(CB(O)O)Cc1ccc([N+](=O)[O-])cc1 + O | -3.567 |
| O=CN(CB(O)O)Cc1ccc([N+](=O)[O-])cc1 + O → O=CO + O=[N+]([O-])c1ccc(CNCB(O)O)cc1 | 0.433 |
| O=CN(CB(O)O)Cc1ccc([N+](=O)[O-])cc1 + ClCl → O=CN(CB(O)O)C(Cl)c1ccc([N+](=O)[O-])cc1 + Cl | -1.252 |
| O=CN(CB(O)O)Cc1ccc([N+](=O)[O-])cc1 + ClCl → O=CN(CB(O)O)Cc1ccc([N+](=O)[O-])c(Cl)c1 + Cl | -0.984 |